Computed conformers of COC/C=C\OCCCO (gas phase, atoms numbered as in the SMILES, hydrogens last, ±0.004 eV)

{"conformer": "1", "shape": "C1-O2-C3-C4 67°; O2-C3-C4-C5 56°; C4-C5-O6-C7 -171°; C5-O6-C7-C8 163°; O6-C7-C8-C9 -57°; hydrogen bond O10-H···O2 2.03 Å", "energy_above_the_lowest_ev": 0.000}
{"conformer": "2", "shape": "C1-O2-C3-C4 178°; O2-C3-C4-C5 94°; C4-C5-O6-C7 -141°; C5-O6-C7-C8 69°; O6-C7-C8-C9 74°; hydrogen bond O10-H···O2 1.97 Å", "energy_above_the_lowest_ev": 0.010}
{"conformer": "3", "shape": "C1-O2-C3-C4 71°; O2-C3-C4-C5 -117°; C4-C5-O6-C7 -177°; C5-O6-C7-C8 179°; O6-C7-C8-C9 -59°", "energy_above_the_lowest_ev": 0.029}
{"conformer": "4", "shape": "C1-O2-C3-C4 179°; O2-C3-C4-C5 -126°; C4-C5-O6-C7 166°; C5-O6-C7-C8 -179°; O6-C7-C8-C9 61°", "energy_above_the_lowest_ev": 0.041}